**Computed weakest bonds (isolated molecules, 298.15 K, machine-learned potential, ±0.5 kcal/mol)**

molecule: weakest bond; bond dissociation enthalpy (kcal/mol)
COCCOOC(C)=O: O-O; 37.3
COOC(=O)CC(C)C: O-O; 36.7